**Geometry of O=S(=O)(Nc1ncco1)[C@@]12CCNC[C@H]1[C@@H]1CCC[C@@H]1CC2, C15H23N3O3S (computed, isolated molecules, Å, at the energy minimum)**

Rotational constants (GHz): 0.596, 0.181, 0.161

45
O=S(=O)(Nc1ncco1)[C@@]12CCNC[C@H]1[C@@H]1CCC[C@@H]1CC2 C15H23N3O3S
C -1.29 -0.31 -1.65
C -2.53 0.30 -0.91
C -2.15 1.55 -0.12
H -3.51 1.64 -2.30
H -3.43 -1.31 -3.03
S 0.15 -1.14 1.09
H -1.47 0.75 1.75
C -1.04 1.29 0.90
C -3.56 0.59 -2.01
C 3.66 -1.20 3.92
H -0.66 2.23 1.29
H -0.36 -1.10 3.26
H -2.92 -0.44 -0.21
H -0.05 1.41 -1.55
C 2.94 -2.01 4.72
C 0.01 0.37 -1.23
O 1.23 -1.94 0.63
N 0.42 -0.78 2.72
H 1.34 2.24 0.28
H -1.24 -1.37 -1.41
H 4.72 -1.01 3.92
N 2.39 0.65 -1.59
O 1.63 -1.93 4.33
H 2.94 -0.34 0.22
C -1.61 -0.17 -3.14
C 0.16 0.50 0.31
H 3.20 0.33 -2.10
O -1.19 -1.66 1.10
H 3.54 1.30 0.02
H 1.70 1.22 1.67
H 1.09 -0.15 -2.99
N 2.80 -0.58 3.01
C -3.13 -0.28 -3.19
H -1.84 2.34 -0.81
H 1.39 -1.24 -1.64
H 3.16 -2.64 5.56
H -3.03 1.94 0.40
C 1.49 1.21 0.60
H -4.58 0.39 -1.68
C 2.69 0.65 -0.16
H -1.30 0.82 -3.49
C 1.65 -1.05 3.31
H -3.55 0.05 -4.14
C 1.25 -0.19 -1.91
H -1.10 -0.91 -3.75